## Calculated vibrations of CO[C@H](Cc1cccnc1)c1cnco1, C11H12N2O2 (gas phase, harmonic)

Harmonic vibrations (cm^-1): 22, 42, 57, 62, 96, 127, 168, 208, 234, 268, 326, 362, 406, 446, 463, 558, 608, 644, 656, 673, 727, 742, 812, 843, 852, 864, 932, 945, 957, 963, 971, 1004, 1006, 1045, 1061, 1071, 1115, 1132, 1145, 1149, 1177, 1186, 1217, 1227, 1243, 1254, 1266, 1278, 1322, 1349, 1368, 1375, 1383, 1459, 1479, 1495, 1499, 1515, 1516, 1550, 1622, 1642, 1643, 2984, 3003, 3064, 3069, 3117, 3149, 3159, 3170, 3177, 3207, 3271, 3283
Zero-point energy: 136.5 kcal/mol
Entropy at 298.15 K (vibrations below 60 cm^-1 counted as 60): 485.6 J/(mol K)
Rotational constants (GHz): 0.952, 0.453, 0.355